Calculated reaction enthalpies from bond strengths (isolated molecules, 298.15 K, bond dissociation enthalpies in kcal/mol, machine-learned potential, ±0.5 kcal/mol)

COCNS(=O)(=O)CBr + hydrogen, [H][H] -> O=S(=O)(CBr)NCO + methane, C; broken O-C in COCNS(=O)(=O)CBr 84.5, H-H in hydrogen, [H][H] 104.1; formed O-H in O=S(=O)(CBr)NCO 106.6, C-H in methane, C 104.7; ΔH 188.6 - 211.3 = -22.7 kcal/mol